Bond lengths and angles, calculated (isolated molecules, atoms numbered as in the SMILES, hydrogens last):

C=C(C)CSCc1cccs1

bond: length (Å)
C1=C2: 1.336
C2-C3: 1.498
C2-C4: 1.499
C4-S5: 1.816
S5-C6: 1.810
C6-C7: 1.493
C7:C8: 1.368
C8:C9: 1.423
C9:C10: 1.364
C10:S11: 1.714
S11:C7: 1.722

angle: value (degrees)
C1-C2-C3: 122.7
C1-C2-C4: 120.5
C3-C2-C4: 116.8
C2-C4-S5: 113.0
C4-S5-C6: 99.4
S5-C6-C7: 114.3
C6-C7-C8: 127.2
C6-C7-S11: 121.9
C8-C7-S11: 110.9
C7-C8-C9: 113.1
C8-C9-C10: 112.1
C9-C10-S11: 111.8
C10-S11-C7: 92.1

C=CCCSCCCl

bond: length (Å)
C1=C2: 1.332
C2-C3: 1.497
C3-C4: 1.526
C4-S5: 1.809
S5-C6: 1.806
C6-C7: 1.513
C7-Cl8: 1.790

angle: value (degrees)
C1-C2-C3: 124.2
C2-C3-C4: 111.3
C3-C4-S5: 114.0
C4-S5-C6: 100.9
S5-C6-C7: 111.5
C6-C7-Cl8: 110.2

C=CCCSCOC(C)=O

bond: length (Å)
C1=C2: 1.332
C2-C3: 1.496
C3-C4: 1.525
C4-S5: 1.813
S5-C6: 1.787
C6-O7: 1.437
O7-C8: 1.345
C8-C9: 1.498
C8=O10: 1.205

angle: value (degrees)
C1-C2-C3: 124.2
C2-C3-C4: 113.7
C3-C4-S5: 115.7
C4-S5-C6: 103.7
S5-C6-O7: 114.6
C6-O7-C8: 116.3
O7-C8-C9: 110.9
O7-C8-O10: 123.8
C9-C8-O10: 125.4

C=CCCSC[Si](C)(C)C

bond: length (Å)
C1=C2: 1.332
C2-C3: 1.497
C3-C4: 1.526
C4-S5: 1.806
S5-C6: 1.801
C6-Si7: 1.886
Si7-C8: 1.865
Si7-C9: 1.864
Si7-C10: 1.868

angle: value (degrees)
C1-C2-C3: 124.5
C2-C3-C4: 111.3
C3-C4-S5: 114.2
C4-S5-C6: 101.1
S5-C6-Si7: 111.0
C6-Si7-C8: 109.2
C6-Si7-C9: 109.2
C6-Si7-C10: 107.3
C8-Si7-C9: 110.5
C8-Si7-C10: 110.3
C9-Si7-C10: 110.3

C=CCCSCc1ccccc1

bond: length (Å)
C1=C2: 1.332
C2-C3: 1.497
C3-C4: 1.526
C4-S5: 1.804
S5-C6: 1.817
C6-C7: 1.501
C7:C8: 1.392
C8:C9: 1.393
C9:C10: 1.388
C10:C11: 1.393
C11:C12: 1.388
C12:C7: 1.396

angle: value (degrees)
C1-C2-C3: 124.4
C2-C3-C4: 111.1
C3-C4-S5: 114.3
C4-S5-C6: 100.5
S5-C6-C7: 113.5
C6-C7-C8: 120.5
C6-C7-C12: 120.6
C8-C7-C12: 118.9
C7-C8-C9: 120.7
C8-C9-C10: 120.0
C9-C10-C11: 119.7
C10-C11-C12: 120.2
C11-C12-C7: 120.6

C=CCSCC(C)(C)C

bond: length (Å)
C1=C2: 1.333
C2-C3: 1.490
C3-S4: 1.819
S4-C5: 1.811
C5-C6: 1.535
C6-C7: 1.528
C6-C8: 1.525
C6-C9: 1.525

angle: value (degrees)
C1-C2-C3: 123.6
C2-C3-S4: 112.3
C3-S4-C5: 101.6
S4-C5-C6: 116.7
C5-C6-C7: 107.1
C5-C6-C8: 111.2
C5-C6-C9: 110.1
C7-C6-C8: 109.4
C7-C6-C9: 109.5
C8-C6-C9: 109.6